Bond lengths and angles (computed, isolated molecules, atoms numbered as in the SMILES, hydrogens last):

**CNCS**

bond	length (Å)
C1-N2	1.453
N2-C3	1.432
C3-S4	1.845

angle	value (degrees)
C1-N2-C3	114.0
N2-C3-S4	117.6

**S[C@@H]1COOO1**

bond	length (Å)
S1-C2	1.806
C2-C3	1.546
C3-O4	1.414
O4-O5	1.434
O5-O6	1.443
O6-C2	1.415

angle	value (degrees)
S1-C2-C3	108.5
S1-C2-O6	115.0
C3-C2-O6	103.6
C2-C3-O4	103.6
C3-O4-O5	100.7
O4-O5-O6	100.7
O5-O6-C2	102.5

**COc1ccc([C@@H]2C(=O)N[C@H]2NC(C)=O)cc1**

bond	length (Å)
C1-O2	1.414
O2-C3	1.360
C3:C4	1.391
C4:C5	1.395
C5:C6	1.390
C6-C7	1.500
C7-C8	1.540
C8=O9	1.199
C8-N10	1.379
N10-C11	1.457
C11-N12	1.435
N12-C13	1.363
C13-C14	1.507
C13=O15	1.219
C6:C16	1.399
C16:C17	1.383
C17:C3	1.396
C11-C7	1.559

angle	value (degrees)
C1-O2-C3	116.9
O2-C3-C4	124.4
O2-C3-C17	115.8
C4-C3-C17	119.8
C3-C4-C5	119.6
C4-C5-C6	121.0
C5-C6-C7	120.8
C5-C6-C16	118.9
C7-C6-C16	120.4
C6-C7-C8	116.8
C6-C7-C11	118.1
C8-C7-C11	84.9
C7-C8-O9	136.3
C7-C8-N10	91.5

**FCO[C@@H]1CCCN[C@@H]1Br**

bond	length (Å)
F1-C2	1.386
C2-O3	1.372
O3-C4	1.419
C4-C5	1.514
C5-C6	1.525
C6-C7	1.518
C7-N8	1.460
N8-C9	1.400
C9-Br10	2.042
C9-C4	1.527

angle	value (degrees)
F1-C2-O3	110.9
C2-O3-C4	116.1
O3-C4-C5	106.8
O3-C4-C9	114.8
C5-C4-C9	111.5
C4-C5-C6	110.4
C5-C6-C7	110.4
C6-C7-N8	109.3
C7-N8-C9	116.2
N8-C9-Br10	113.4
N8-C9-C4	110.4
Br10-C9-C4	108.9

**FCO[C@@H]1CCCN[C@H]1Br**

bond	length (Å)
F1-C2	1.387
C2-O3	1.371
O3-C4	1.422
C4-C5	1.519
C5-C6	1.536
C6-C7	1.537
C7-N8	1.456
N8-C9	1.394
C9-Br10	2.061
C9-C4	1.525

angle	value (degrees)
F1-C2-O3	110.6
C2-O3-C4	114.3
O3-C4-C5	111.8
O3-C4-C9	107.7
C5-C4-C9	109.6
C4-C5-C6	109.2
C5-C6-C7	110.9
C6-C7-N8	108.4
C7-N8-C9	114.3
N8-C9-Br10	113.3
N8-C9-C4	111.7
Br10-C9-C4	106.5

**NC[C@@H](CCc1ccccc1)Oc1ccccc1**

bond	length (Å)
N1-C2	1.459
C2-C3	1.514
C3-C4	1.517
C4-C5	1.531
C5-C6	1.507
C6:C7	1.397
C7:C8	1.389
C8:C9	1.392
C9:C10	1.389
C10:C11	1.392
C3-O12	1.439
O12-C13	1.368
C13:C14	1.393
C14:C15	1.391
C15:C16	1.390
C16:C17	1.392
C17:C18	1.389
C11:C6	1.394
C18:C13	1.393

angle	value (degrees)
N1-C2-C3	109.9
C2-C3-C4	112.2
C2-C3-O12	107.9
C4-C3-O12	108.1
C3-C4-C5	113.2
C4-C5-C6	113.1
C5-C6-C7	120.3
C5-C6-C11	121.3
C7-C6-C11	118.5
C6-C7-C8	121.0
C7-C8-C9	120.0
C8-C9-C10	119.5
C9-C10-C11	120.2
C10-C11-C6	120.8